Computed conformers (gas phase, atoms numbered as in the SMILES, hydrogens last, from a machine-learned potential, ±0.1 kcal/mol)

NCCC(O)CCN

conformer  shape                                                                                                                                                    relative energy (kcal/mol)
1          H9-N1-C2-C3 -169°; N1-C2-C3-C4 -54°; C2-C3-C4-O5 -50°; C3-C4-O5-H16 -165°; C3-C4-C6-C7 -173°; hydrogen bond O5-H···N8 1.96 Å                             0.00
2          H9-N1-C2-C3 70°; N1-C2-C3-C4 65°; C2-C3-C4-O5 -64°; C3-C4-O5-H16 41°; C3-C4-C6-C7 -176°; hydrogen bond O5-H···N1 1.93 Å; hydrogen bond N8-H···O5 2.18 Å  0.42
3          H9-N1-C2-C3 -180°; N1-C2-C3-C4 -175°; C2-C3-C4-O5 65°; C3-C4-O5-H16 -168°; C3-C4-C6-C7 -171°; hydrogen bond O5-H···N8 1.97 Å                             1.55
4          H9-N1-C2-C3 -173°; N1-C2-C3-C4 66°; C2-C3-C4-O5 -64°; C3-C4-O5-H16 39°; C3-C4-C6-C7 -75°; hydrogen bond O5-H···N1 1.94 Å                                 1.91
5          H9-N1-C2-C3 169°; N1-C2-C3-C4 -63°; C2-C3-C4-O5 71°; C3-C4-O5-H16 -47°; C3-C4-C6-C7 -59°; hydrogen bond O5-H···N1 1.98 Å                                 2.84

CCO[C@@H]1N[C@@H](C(=O)Nc2ccccc2)CC[C@@H]1C(N)=O

conformer  shape                                                                                                                                                                                                                       relative energy (kcal/mol)
1          C1-C2-O3-C4 -171°; C2-O3-C4-N5 -64°; N5-C6-C7-O8 -154°; C6-C7-N9-C10 175°; C7-N9-C10-C11 5°; O3 on C4 axial; C7 on C6 equatorial; C19 on C18 equatorial; hydrogen bond N20-H···O3 1.99 Å                                    0.00
2          C1-C2-O3-C4 178°; C2-O3-C4-N5 -74°; N5-C6-C7-O8 156°; C6-C7-N9-C10 -177°; C7-N9-C10-C11 -1°; O3 on C4 axial; C7 on C6 equatorial; C19 on C18 equatorial; hydrogen bond N9-H···N5 2.13 Å                                     1.80
3          C1-C2-O3-C4 68°; C2-O3-C4-N5 -101°; N5-C6-C7-O8 -156°; C6-C7-N9-C10 177°; C7-N9-C10-C11 -177°; O3 on C4 axial; C7 on C6 equatorial; C19 on C18 equatorial; hydrogen bond N9-H···N5 2.15 Å; hydrogen bond N20-H···O3 2.13 Å  2.14
4          C1-C2-O3-C4 -85°; C2-O3-C4-N5 -71°; N5-C6-C7-O8 156°; C6-C7-N9-C10 -177°; C7-N9-C10-C11 179°; O3 on C4 axial; C7 on C6 equatorial; C19 on C18 equatorial; hydrogen bond N9-H···N5 2.13 Å; hydrogen bond N20-H···O3 2.01 Å   2.51
5          C1-C2-O3-C4 179°; C2-O3-C4-N5 -71°; N5-C6-C7-O8 44°; C6-C7-N9-C10 -177°; C7-N9-C10-C11 6°; O3 on C4 axial; C7 on C6 equatorial; C19 on C18 equatorial                                                                       3.64

CCO[C@@H]1N[C@@H](C(=O)Nc2ccccc2)CC[C@H]1C(N)=O

conformer  shape                                                                                                                                                                                                                 relative energy (kcal/mol)
1          C1-C2-O3-C4 -175°; C2-O3-C4-N5 -63°; N5-C6-C7-O8 160°; C6-C7-N9-C10 -178°; C7-N9-C10-C11 -2°; O3 on C4 axial; C7 on C6 equatorial; C19 on C18 axial; hydrogen bond N5-H···O21 2.18 Å; hydrogen bond N9-H···N5 2.09 Å  0.00
2          C1-C2-O3-C4 109°; C2-O3-C4-N5 -67°; N5-C6-C7-O8 160°; C6-C7-N9-C10 -178°; C7-N9-C10-C11 4°; O3 on C4 axial; C7 on C6 equatorial; C19 on C18 axial; hydrogen bond N5-H···O21 2.21 Å; hydrogen bond N9-H···N5 2.09 Å    1.15
3          C1-C2-O3-C4 -76°; C2-O3-C4-N5 -64°; N5-C6-C7-O8 40°; C6-C7-N9-C10 -173°; C7-N9-C10-C11 175°; O3 on C4 axial; C7 on C6 equatorial; C19 on C18 axial                                                                    4.83
4          C1-C2-O3-C4 -178°; C2-O3-C4-N5 -67°; N5-C6-C7-O8 26°; C6-C7-N9-C10 -173°; C7-N9-C10-C11 -8°; hydrogen bond N20-H···O8 2.01 Å                                                                                          6.04
5          C1-C2-O3-C4 -175°; C2-O3-C4-N5 -66°; N5-C6-C7-O8 150°; C6-C7-N9-C10 -177°; C7-N9-C10-C11 0°                                                                                                                           6.25